**Isomers, calculated (gas phase, 298.15 K)**

C10H8F3NO2 (±1.1 kJ/mol):

| isomer | relative enthalpy (kJ/mol) |
| --- | --- |
| O=[N+]([O-])c1ccc(/C=C/CC(F)(F)F)cc1 | 0.0 |
| O=[N+]([O-])c1ccc(/C=C\CC(F)(F)F)cc1 | 7.1 |

C7H8F2O2 (±0.9 kJ/mol):

| isomer | relative enthalpy (kJ/mol) |
| --- | --- |
| CC(=O)CC(=O)/C=C/C(F)F | 0.0 |
| CC(=O)CC(=O)/C=C\C(F)F | 9.1 |

C9H9Br (±0.8 kJ/mol):

| isomer | relative enthalpy (kJ/mol) |
| --- | --- |
| Br/C=C\Cc1ccccc1 | 0.0 |
| Br/C=C/Cc1ccccc1 | 1.8 |

C7H10O3S (±0.9 kJ/mol):

| isomer | relative enthalpy (kJ/mol) |
| --- | --- |
| C#CCCO/C=C/S(C)(=O)=O | 0.0 |
| C#CCCO/C=C\S(C)(=O)=O | 18.7 |

C6H8F3NO (±2 kJ/mol):

| isomer | relative enthalpy (kJ/mol) |
| --- | --- |
| O=CN1CC[C@H](C(F)(F)F)C1 | 0.0 |
| N[C@H]1CC[C@H](C(F)(F)F)C1=O | 19.9 |
| CC[C@H]1C(=O)N[C@@H]1C(F)(F)F | 31.5 |
| CC[C@H]1NC(=O)[C@@H]1C(F)(F)F | 32.7 |
| O=C[C@H]1CCN(C(F)(F)F)C1 | 62.7 |
| C=CCC(=N)OCC(F)(F)F | 105.7 |
| C=CCOC(=N)CC(F)(F)F | 108.5 |
| C=C(C)C[C@H](N=O)C(F)(F)F | 290.4 |

C15H22N2S (±1.2 kJ/mol):

| isomer | relative enthalpy (kJ/mol) |
| --- | --- |
| C(=C/[C@H]1CCC[C@@H]2CCSC[C@H]2C1)/c1cn[nH]c1 | 0.0 |
| C(=C/[C@H]1CCC[C@H]2CCSC[C@H]2C1)/c1cn[nH]c1 | 3.5 |
| C(=C/[C@H]1CCC[C@H]2CCSC[C@@H]2C1)/c1cn[nH]c1 | 7.2 |
| C(=C/[C@H]1CCC[C@@H]2CCSC[C@@H]2C1)/c1cn[nH]c1 | 9.3 |